**Computed reaction enthalpies from bond strengths (gas phase, 298.15 K, bond dissociation enthalpies in kJ/mol, machine-learned potential, ±1.8 kJ/mol)**

CC(Br)C#N + ClCl → N#CC(Cl)Br + CCl: ΔH -42 kJ/mol
  broken: C-C in CC(Br)C#N 346, Cl-Cl in ClCl 242
  formed: C-Cl in N#CC(Cl)Br 280, C-Cl in CCl 350